Geometry and vibrations (computed, isolated molecules, Å, at the energy minimum)

CO[C@](O)(CC=O)OC(F)(F)F, C5H7F3O4:

19
CO[C@](O)(CC=O)OC(F)(F)F C5H7F3O4
C -1.2541 -0.2030 -0.7462
H -1.0563 -0.8979 1.6507
O -2.5661 0.2435 1.2155
O 0.4787 0.7406 0.7486
F 1.2454 1.6835 -1.1321
C 2.0938 -1.4858 -0.0148
F -0.5217 2.4850 -0.2169
H 1.8681 -2.3116 0.6538
O 0.9110 -1.0431 -0.6856
C -2.4268 0.3495 0.0180
O -0.3104 -1.3013 1.1804
H 2.7650 -1.8103 -0.8015
C 0.6443 1.8645 0.0452
F 1.3797 2.6975 0.7631
H 2.5458 -0.6693 0.5445
C -0.0349 -0.4856 0.1170
H -1.5596 -1.1592 -1.1768
H -3.1982 0.8504 -0.5859
H -1.0036 0.4526 -1.5771

Frequencies (harmonic, cm-1): 44, 73, 84, 115, 128, 172, 198, 207, 279, 332, 356, 370, 411, 467, 535, 554, 600, 621, 642, 695, 733, 778, 846, 891, 962, 974, 1034, 1081, 1174, 1178, 1188, 1214, 1228, 1257, 1312, 1328, 1361, 1426, 1442, 1467, 1500, 1502, 1522, 1770, 2983, 3063, 3066, 3133, 3146, 3175, 3676
Zero-point energy: 3.614 eV
Entropy at 298.15 K (vibrations below 60 cm^-1 counted as 60): 452.6 J/(mol K)
Rotational constants (GHz): 1.103, 0.969, 0.651

CO/C=C\[Si](C)(C)C, C6H14OSi:

22
CO/C=C\[Si](C)(C)C C6H14OSi
C -0.3547 0.3267 -1.8132
H -0.6702 -1.6643 2.3441
H -0.6041 -2.0162 0.6127
H 1.2851 -2.2307 -2.9131
Si -0.2211 0.3860 1.0219
H 1.4523 -0.5775 -3.5399
H -0.6550 1.3463 3.2666
C -0.9015 1.6275 2.2418
H -1.9879 1.6963 2.1677
C 1.6383 0.2978 1.1756
H -0.4906 2.6220 2.0614
H 2.0943 1.2722 0.9969
C -0.6936 0.9602 -0.6868
H -1.2846 1.8574 -0.8295
O 0.3643 -0.8285 -1.7917
C 0.7711 -1.2880 -3.0693
H 1.9350 -0.0367 2.1712
H -0.6322 0.6699 -2.8062
H -2.0433 -1.2688 1.3069
H 2.0437 -0.4030 0.4456
C -0.9542 -1.2992 1.3555
H -0.0910 -1.4494 -3.7183

Frequencies (harmonic, cm-1): 29, 50, 90, 149, 152, 165, 168, 175, 181, 210, 219, 229, 345, 415, 591, 654, 677, 695, 703, 712, 732, 775, 789, 864, 864, 878, 953, 987, 1149, 1184, 1192, 1281, 1282, 1286, 1292, 1398, 1456, 1462, 1463, 1468, 1471, 1480, 1482, 1506, 1514, 1657, 3023, 3026, 3028, 3028, 3092, 3108, 3109, 3110, 3111, 3119, 3120, 3126, 3156, 3166
Zero-point energy: 5.071 eV
Entropy at 298.15 K (vibrations below 60 cm^-1 counted as 60): 457.3 J/(mol K)
Rotational constants (GHz): 2.799, 0.925, 0.893

N[C@H](CC1CCC1)OC(F)(F)F, C7H12F3NO:

24
N[C@H](CC1CCC1)OC(F)(F)F C7H12F3NO
F -0.1567 1.1765 3.7189
O -0.5546 -0.0488 1.9839
H 1.4452 -0.0265 0.3527
C 0.6916 0.9437 -1.4398
H 1.2536 -1.5053 -2.3119
H -0.0751 -2.0049 0.3817
C 0.8716 -0.2978 -0.5339
F -0.3638 2.1614 1.8136
N -2.5148 -1.0141 0.9642
C 1.9987 0.5466 -2.1604
H 0.6420 1.9210 -0.9645
H -2.3407 -1.9263 1.3615
H -1.5348 0.6626 0.2989
C 1.8119 -0.8843 -1.6100
F -2.0953 1.3499 2.7853
C -0.3571 -1.0878 -0.1438
H 2.6929 -1.4278 -1.2760
H 2.8604 1.0344 -1.7085
H -0.9093 -1.3775 -1.0392
H -3.1432 -0.5065 1.5686
H 2.0432 0.6746 -3.2390
C -1.3071 -0.3086 0.7367
H -0.1721 0.8192 -2.0958
C -0.7864 1.1263 2.5569

Frequencies (harmonic, cm-1): 36, 44, 64, 100, 132, 167, 190, 292, 300, 365, 384, 428, 445, 489, 518, 596, 638, 646, 685, 777, 795, 802, 817, 901, 921, 940, 959, 973, 989, 1010, 1055, 1124, 1149, 1162, 1191, 1197, 1223, 1235, 1260, 1263, 1269, 1277, 1300, 1304, 1326, 1356, 1402, 1416, 1456, 1480, 1485, 1491, 1519, 1674, 3031, 3046, 3052, 3071, 3071, 3089, 3101, 3115, 3116, 3134, 3533, 3626
Zero-point energy: 5.331 eV
Entropy at 298.15 K (vibrations below 60 cm^-1 counted as 60): 455.4 J/(mol K)
Rotational constants (GHz): 1.540, 0.537, 0.460

OB(O)[C@H]1Cc2ccccc2[C@@H](/C=N\c2cnccn2)N1, C14H15BN4O2:

36
OB(O)[C@H]1Cc2ccccc2[C@@H](/C=N\c2cnccn2)N1 C14H15BN4O2
N 2.1634 0.0064 3.1954
H 0.8320 -0.1729 -2.6015
C -1.8615 0.3993 -0.4353
H 2.4546 -1.7363 -2.0686
H -1.6698 -2.9698 -2.2613
O -2.6276 -2.8662 -2.1899
H -2.7265 1.0434 -0.5993
C 0.6081 0.8345 -0.7485
H 0.4895 -0.0105 4.4145
C 1.7287 1.6503 -0.5775
H -0.8838 -1.3505 2.8156
C -0.6987 2.4380 0.4799
H -0.4187 -1.7446 -0.5318
N -0.4376 -1.3369 -1.4654
H 2.6813 1.3417 -0.9914
N 2.4519 -1.5551 -0.0768
C 0.1332 -1.0682 2.5771
C 2.6428 -0.4030 2.0325
C 0.8940 -0.3303 3.4648
C 1.6446 2.8391 0.1316
O -4.1689 -1.1679 -1.6317
C 0.7263 -0.4528 -1.5480
H -4.8011 -1.8658 -1.8173
C 1.9508 -1.2879 -1.2159
H 3.6699 -0.1636 1.7917
B -2.8874 -1.5878 -1.8134
N 0.6055 -1.4650 1.3884
H 0.3445 4.1553 1.2268
C -1.6912 -0.5731 -1.5992
H 2.5236 3.4531 0.2668
C 0.4225 3.2321 0.6703
H -2.0678 -0.1696 0.4781
C 1.8580 -1.1165 1.1127
H -1.6550 2.7490 0.8821
H -1.6040 0.0133 -2.5239
C -0.6253 1.2386 -0.2317

Frequencies (harmonic, cm-1): 22, 42, 58, 60, 82, 96, 104, 127, 174, 204, 228, 263, 274, 322, 356, 398, 421, 434, 442, 457, 482, 505, 515, 541, 577, 603, 619, 621, 638, 658, 719, 728, 734, 756, 775, 822, 834, 847, 865, 877, 883, 916, 930, 951, 964, 972, 982, 1000, 1018, 1029, 1031, 1060, 1070, 1077, 1080, 1115, 1140, 1149, 1175, 1181, 1203, 1207, 1213, 1219, 1252, 1268, 1278, 1314, 1317, 1325, 1347, 1354, 1371, 1414, 1424, 1436, 1452, 1474, 1486, 1502, 1528, 1540, 1568, 1623, 1626, 1652, 1708, 2988, 3008, 3010, 3080, 3123, 3162, 3168, 3178, 3188, 3190, 3201, 3205, 3433, 3744, 3853
Zero-point energy: 7.788 eV
Entropy at 298.15 K (vibrations below 60 cm^-1 counted as 60): 560.4 J/(mol K)
Rotational constants (GHz): 0.480, 0.258, 0.231

N#CCC=C=C[N+](=O)[O-], C5H4N2O2:

13
N#CCC=C=C[N+](=O)[O-] C5H4N2O2
N 2.3571 0.0065 3.2511
O -1.9223 -1.1464 -3.2106
H 1.8480 0.4704 0.1719
H 1.2501 1.9021 1.0044
C 1.8813 0.3656 2.2611
C -0.5817 -0.3941 -0.1106
H -0.9892 -2.1648 -1.2225
N -1.5327 -0.4129 -2.3134
C -0.1624 0.3022 0.9068
O -1.5571 0.8061 -2.3258
C 1.2529 0.8118 1.0159
C -0.9924 -1.0915 -1.1346
H -0.8517 0.5451 1.7062

Frequencies (harmonic, cm-1): 38, 60, 72, 122, 216, 270, 353, 392, 464, 536, 583, 673, 756, 805, 870, 924, 945, 957, 1042, 1140, 1224, 1278, 1325, 1378, 1440, 1471, 1605, 2039, 2302, 3068, 3126, 3173, 3248
Zero-point energy: 2.349 eV
Entropy at 298.15 K (vibrations below 60 cm^-1 counted as 60): 397.2 J/(mol K)
Rotational constants (GHz): 7.054, 0.582, 0.558

CC(C)[C@H]1CC[C@H]2CCNC[C@@H]2C1, C12H23N:

36
CC(C)[C@H]1CC[C@H]2CCNC[C@@H]2C1 C12H23N
H -0.7778 2.6274 -2.6544
C 0.5934 0.5551 -1.4926
H -0.8495 3.7146 -1.2680
H 2.5149 -1.0372 0.9413
H -1.5373 0.1305 -1.6709
H -0.9946 0.3070 0.7792
C 0.4314 1.9953 -0.9722
C 1.6399 -0.4961 0.5732
H 0.7379 0.6376 -2.5765
C 1.6628 2.8415 -1.2856
H -1.7299 2.1939 -1.2345
H 0.5027 -2.2737 0.2599
H 1.9465 -1.1056 -1.4562
N -2.3046 -1.8627 1.8603
C -0.8486 -0.6334 0.2305
C 0.1571 -1.6672 2.2765
H -1.9867 -2.4216 -0.1109
H 2.7233 0.4109 -1.0666
H 1.5751 0.4256 1.1600
H -2.9787 -0.9856 0.0976
H 1.4939 3.8796 -0.9992
H 0.0774 -0.7393 2.8532
C -2.0864 -1.4954 0.4653
H -2.5350 -1.0285 2.3874
H 0.3117 1.9710 0.1146
H -0.4967 -1.2717 -1.7770
H 1.0124 -2.2201 2.6742
C -1.1214 -2.4841 2.4479
H -0.9913 -3.4571 1.9651
H 2.5496 2.4953 -0.7579
C -0.8059 2.6663 -1.5629
C -0.6399 -0.3234 -1.2475
C 0.3849 -1.3278 0.8093
H -1.3227 -2.6752 3.5018
H 1.8780 2.8221 -2.3565
C 1.8140 -0.1680 -0.9080

Frequencies (harmonic, cm-1): 29, 74, 100, 176, 199, 226, 228, 279, 307, 335, 347, 370, 387, 401, 417, 461, 476, 494, 510, 594, 654, 772, 787, 803, 843, 863, 888, 904, 927, 934, 953, 971, 977, 990, 1015, 1023, 1048, 1074, 1094, 1109, 1115, 1120, 1158, 1161, 1183, 1194, 1199, 1205, 1232, 1264, 1283, 1302, 1303, 1319, 1334, 1338, 1352, 1360, 1368, 1374, 1379, 1388, 1394, 1401, 1404, 1405, 1411, 1422, 1479, 1485, 1487, 1493, 1496, 1497, 1498, 1502, 1511, 1512, 1530, 2961, 2982, 2994, 3006, 3009, 3015, 3017, 3022, 3024, 3026, 3027, 3036, 3057, 3064, 3070, 3075, 3087, 3087, 3095, 3102, 3117, 3120, 3504
Zero-point energy: 9.199 eV
Entropy at 298.15 K (vibrations below 60 cm^-1 counted as 60): 457.5 J/(mol K)
Rotational constants (GHz): 1.465, 0.497, 0.429